Effects of one substituent (calculated, gas phase, 298.15 K, ±2 kJ/mol)

Deprotonation enthalpy

substituent	molecule	product	deprotonation enthalpy (kJ/mol)
nitro	C=Cc1cccc(C(=O)NC[N+](=O)[O-])c1	C=Cc1cccc(C(=O)N[CH-][N+](=O)[O-])c1	1427.6
formyl	C=Cc1cccc(C(=O)NCC=O)c1	C=Cc1cccc(C(=O)N[CH-]C=O)c1	1448.3
acetyl	C=Cc1cccc(C(=O)NCC(C)=O)c1	C=Cc1cccc(C(=O)N[CH-]C(C)=O)c1	1459.5
carboxy	C=Cc1cccc(C(=O)NCC(=O)O)c1	C=Cc1cccc(C(=O)N[CH-]C(=O)O)c1	1475.1
methoxycarbonyl	C=Cc1cccc(C(=O)NCC(=O)OC)c1	C=Cc1cccc(C(=O)N[CH-]C(=O)OC)c1	1488.1
cyano	C=Cc1cccc(C(=O)NCC#N)c1	C=Cc1cccc(C(=O)N[CH-]C#N)c1	1496.9
methylsulfonyl	C=Cc1cccc(C(=O)NCS(C)(=O)=O)c1	C=Cc1cccc(C(=O)N[CH-]S(C)(=O)=O)c1	1498.2
carbamoyl	C=Cc1cccc(C(=O)NCC(N)=O)c1	C=Cc1cccc(C(=O)N[CH-]C(N)=O)c1	1498.6

Proton affinity

substituent	molecule	product	proton affinity (kJ/mol)
nitro	NCC(N)C[N+](=O)[O-]	NCC([NH3+])C[N+](=O)[O-]	927.0
trifluoromethoxy	NCC(N)COC(F)(F)F	NCC([NH3+])COC(F)(F)F	935.9
bromo	NCC(N)CBr	NCC([NH3+])CBr	945.1
H	CC(N)CN	CC([NH3+])CN	957.3
methylsulfonyl	CS(=O)(=O)CC(N)CN	CS(=O)(=O)CC([NH3+])CN	959.7
hydroxy	NCC(N)CO	NCC([NH3+])CO	963.1
carboxy	NCC(N)CC(=O)O	NCC([NH3+])CC(=O)O	964.1
isopropyl	CC(C)CC(N)CN	CC(C)CC([NH3+])CN	969.9
tert-butyl	CC(C)(C)CC(N)CN	CC(C)(C)CC([NH3+])CN	974.8
cyclobutyl	NCC(N)CC1CCC1	NCC([NH3+])CC1CCC1	975.6
methoxy	COCC(N)CN	COCC([NH3+])CN	975.8
methoxycarbonyl	COC(=O)CC(N)CN	COC(=O)CC([NH3+])CN	982.0